**Enthalpies of isomers, calculated (isolated molecules, 298.15 K, ±0.4 kcal/mol)**

C11H17FN2O2

isomer: relative enthalpy (kcal/mol)
OCC[C@H]1CC[C@H](Cc2ccno2)[C@H](F)N1: 0.0
CNc1c([C@H](O)N(C)C)ccc(OC)c1F: 3.1
C=C[C@H]1C[C@H](/N=N/[C@H]2CCCCO2)O[C@H]1F: 21.7

C5H4O3

C#CC(=O)CC(=O)O: 0.0
O=CC1=C[C@H]1C(=O)O: 16.0

C4H2BrF3O

O=C=C(CBr)C(F)(F)F: 0.0
FC(F)(F)OC=C=CBr: 25.8